Enthalpies of isomers, calculated (isolated molecules, 298.15 K)

C6H9N3O (±0.8 kJ/mol)

isomer: enthalpy above the lowest of these (kJ/mol)
- CC(=O)NC/N=C\CC#N: 11.7
- CC(=O)NC/N=C/CC#N: 0.0

C11H13ClN4O3SSi (±1.3 kJ/mol)

- C[Si](C)(C)c1c(C(N)=O)sc(/N=N\c2nocc2O)c1Cl: 73.7
- C[Si](C)(C)c1c(C(N)=O)sc(/N=N/c2nocc2O)c1Cl: 0.0

C4H10N2S (±0.7 kJ/mol)

- CN(/C=C\S)CN: 12.0
- CN(/C=C/S)CN: 0.0

C15H20ClN3O2S (±1.3 kJ/mol)

- O=Cc1cc(CN[C@H](O)[C@@]23CCSCN[C@@H]2CC3)cnc1Cl: 15.0
- O=Cc1cc(CN[C@H](O)[C@]23CCSCN[C@H]2CC3)cnc1Cl: 5.5
- O=Cc1cc(CN[C@H](O)[C@@]23CCSCN[C@H]2CC3)cnc1Cl: 4.8
- O=Cc1cc(CN[C@H](O)[C@]23CCSCN[C@@H]2CC3)cnc1Cl: 0.0

C8H15NO2 (±0.9 kJ/mol)

- C1CN[C@H]2CCOCO[C@H]2C1: 26.0
- C1CN[C@H]2CCOCO[C@@H]2C1: 0.0

C17H21N5O2 (±4 kJ/mol)

- O/N=C/c1cc(OCCCC[C@H]2CCc3nccnc3N2)ccn1: 137.6
- CC(=O)Nc1ccnc2nncc(O[C@]34CCCC[C@H]3CNC4)c12: 44.0
- O=C(CCN[C@H]1NC[C@H]2CCC[C@H]2O1)c1ncnc2ncccc12: 0.0